Electron affinities of radicals, computed (gas phase, 298.15 K, machine-learned potential, ±2 kJ/mol)

radical: anion | electron affinity (kJ/mol)
- CC(=O)NCC(C)[NH]: CC(=O)NCC(C)[NH-] | 148
- [CH2]C(=O)NCC(C)N: [CH2-]C(=O)NCC(C)N | 158
- O=C1[CH]CC(Cl)CC1C(F)(F)F: O=C1[CH-]CC(Cl)CC1C(F)(F)F | 228
- O=C1CCC(Cl)C[C]1C(F)(F)F: O=C1CCC(Cl)C[C-]1C(F)(F)F | 268
- CC(=O)[N]CC(C)N: CC(=O)[N-]CC(C)N | 269
- O=C1N[C](C(=O)O)C(=O)N1: O=C(O)[c-]1[nH]c(=O)[nH]c1=O | 284
- O=C1[N]C(C(=O)O)C(=O)N1: O=C1[N-]C(C(=O)O)C(=O)N1 | 393
- [O]C(=O)C1NC(=O)NC1=O: O=C1NC(=O)C(C(=O)[O-])N1 | 426
- O=C1[N]C(=O)C(C(=O)O)N1: O=C1[N-]C(=O)C(C(=O)O)N1 | 465